Geometry, calculated (gas phase, Å, at the energy minimum)

18
C6H8FNO2
C -0.98 0.59 -0.82
O -2.27 -0.08 2.39
H -3.02 0.63 0.63
H 0.43 1.26 -2.23
C -2.19 0.24 1.22
H 2.12 -1.13 0.86
C 1.53 0.10 -0.79
C 0.17 -0.37 1.23
F 1.94 1.28 -0.19
H 0.10 -0.46 -2.27
H -0.18 -1.13 1.92
O -1.95 1.10 -1.33
H 0.89 -1.84 -0.18
C 1.23 -0.91 0.29
N -1.01 0.12 0.50
C 0.29 0.38 -1.61
H 0.57 0.45 1.82
H 2.34 -0.23 -1.43
SMILES: O=CN1CC[C@H](F)CC1=O

29
C8H11F3N6S
C 2.89 -1.04 -0.86
C -0.89 1.11 0.87
F -4.31 -0.06 -1.21
H -2.75 1.65 -0.13
H -1.42 1.25 -1.22
S 5.00 -1.68 -1.80
C -0.27 -0.29 0.93
F -3.90 -1.97 -0.27
N 0.69 -0.42 -0.15
H 2.11 -1.18 1.16
N 4.02 -1.61 -0.49
N 2.73 -0.64 -2.16
H 1.22 3.28 1.80
H 0.18 -0.50 1.91
H 3.98 -0.73 -3.85
H -1.41 1.30 1.81
F -4.24 -0.22 0.93
H -1.20 -2.15 0.26
C -1.48 -1.18 0.68
C 3.83 -0.93 -2.80
H 0.49 2.05 -0.24
C -3.65 -0.66 -0.21
H 1.80 1.78 1.50
H -2.01 -1.34 1.62
C -1.90 1.00 -0.27
N 0.01 2.22 0.64
C 1.83 -0.87 0.15
N 0.96 2.30 1.71
N -2.29 -0.42 -0.29
SMILES: NN[C@H]1CN(C(F)(F)F)C[C@H]1/N=C/c1ncsn1

29
C8H11F3N6S
C -0.41 -4.75 -1.22
N 0.33 -0.16 -1.22
H 3.12 -0.14 -0.46
H -1.22 0.06 1.77
H 0.71 -0.83 0.75
F -2.56 3.56 0.84
N -1.38 1.70 0.41
C -2.28 2.32 1.26
C -0.19 -2.60 -1.12
N -0.09 -3.70 -1.93
H 0.20 -1.36 -2.83
S -0.81 -4.35 0.39
C -1.16 0.27 0.70
C -0.10 2.39 0.23
C 0.27 0.02 0.23
H 4.08 1.06 0.10
H 1.17 1.35 1.64
N 3.17 0.63 0.20
F -1.85 2.46 2.54
F -3.42 1.63 1.33
H -1.88 -0.35 0.18
C 0.96 1.35 0.57
H -0.42 -5.76 -1.60
H 0.01 2.71 -0.81
N 2.20 1.64 -0.12
C 0.13 -1.29 -1.75
N -0.56 -2.75 0.13
H -0.02 3.27 0.87
H 2.00 1.62 -1.11
SMILES: NN[C@H]1CN(C(F)(F)F)C[C@H]1/N=C\c1ncsn1

29
C8H11F3N6S
H 0.54 -0.30 -3.32
H 1.93 -0.79 -1.44
N 0.38 -2.06 -0.98
C -0.84 2.18 -2.31
H 2.02 1.78 -0.94
N -0.82 -0.86 2.33
N 0.30 1.42 -2.11
C 0.31 -0.31 2.87
C 1.59 -0.14 2.13
H -1.09 -1.95 0.41
F -1.85 1.94 -1.43
H -1.38 -2.95 -0.87
F -0.58 3.49 -2.21
H -0.27 0.26 0.36
C -1.75 -0.89 3.25
H -0.92 -0.31 -2.31
H 2.46 -0.21 2.78
F -1.35 1.95 -3.52
H -2.74 -1.27 3.09
N 1.80 0.11 0.91
C 0.86 -0.71 -1.21
N -0.99 -2.06 -0.59
C 0.74 0.30 -0.05
H 0.97 -2.50 -0.28
H 0.53 2.48 -0.28
S -1.21 -0.25 4.73
N 0.29 0.05 4.14
C 0.95 1.62 -0.80
C 0.13 -0.02 -2.36
SMILES: NN[C@H]1CN(C(F)(F)F)C[C@@H]1/N=C\c1ncsn1

17
C4H7F3N2O
C 1.23 1.16 1.31
H 2.18 1.57 -0.42
N 0.19 0.24 0.85
H 2.05 0.56 1.67
H -0.27 -2.22 -1.33
H -1.01 -2.24 0.27
C -1.85 -0.85 -1.07
F -2.73 -1.69 -1.62
H -0.78 0.43 1.05
H 1.00 2.65 -0.06
F -1.51 0.04 -2.00
C 0.49 -0.72 -0.05
N 1.74 2.08 0.33
C -0.66 -1.60 -0.54
H 0.80 1.71 2.15
F -2.51 -0.18 -0.10
O 1.63 -0.92 -0.44
SMILES: NCNC(=O)CC(F)(F)F

45
C14H23N2O4PS
H 1.50 -5.09 -0.86
S -2.46 2.07 0.51
C 2.80 -1.32 -0.78
C -1.17 3.14 1.03
O 0.86 -0.89 2.17
O -2.83 2.43 -0.83
H 1.63 -4.60 -3.14
N 3.10 -0.86 1.85
C 1.77 -4.07 -0.60
N 1.27 -3.18 -1.65
H 1.40 -2.95 -3.73
H -1.21 0.32 1.44
H -3.20 5.45 0.74
H -0.71 5.23 1.30
H 3.12 -0.37 -1.22
C 1.85 -3.55 -2.94
P -0.37 0.37 -0.87
C 2.44 -1.14 0.66
C -2.86 5.08 1.71
H -0.81 -0.28 -3.17
C -0.98 3.42 2.50
H -3.56 4.33 2.06
H 2.86 -4.02 -0.48
C 2.12 -0.73 2.69
C 0.28 -1.31 -0.36
H 1.26 -1.26 -2.34
H 2.94 -3.42 -2.96
C 1.12 -1.17 0.86
H 3.58 -2.05 -0.97
H -2.09 0.74 -2.49
H 0.03 3.45 2.87
H -0.30 3.03 0.39
C 1.42 -1.76 -1.38
C -1.42 -0.10 -2.29
H -0.47 -2.96 -0.91
H -2.01 -0.99 -2.06
H -2.85 5.91 2.41
H 1.31 -3.82 0.35
C -1.66 0.49 0.45
O -0.75 -2.27 -0.28
O -3.47 2.01 1.53
C -1.47 4.51 1.59
H -2.45 -0.24 0.30
H 2.17 -0.53 3.74
H -1.72 2.98 3.15
SMILES: C[C@H]1C[C@H]1S(=O)(=O)C[P@](C)[C@]1(O)c2ocnc2C[C@H]1N(C)C